Computed heats of reaction (isolated molecules, 298.15 K, ±0.03 eV):

{"reaction": "O=C(O)c1coc(O)n1 + CO -> COC(=O)c1coc(O)n1 + O", "type": "esterification with methanol", "delta_h_ev": -0.210, "gibbs_energy_of_reaction_ev": -0.169}
{"reaction": "O=C(O)c1coc(O)n1 + CN -> CNC(=O)c1coc(O)n1 + O", "type": "condensation of the acid with methylamine", "delta_h_ev": -0.467, "gibbs_energy_of_reaction_ev": -0.454}
{"reaction": "O=C(O)c1coc(O)n1 + C -> Cc1coc(O)n1 + O=CO", "type": "exchange of groups with methane", "delta_h_ev": 0.245, "gibbs_energy_of_reaction_ev": 0.148}
{"reaction": "O=C(O)c1coc(O)n1 -> Oc1ncco1 + O=C=O", "type": "loss of carbon dioxide", "delta_h_ev": -0.260, "gibbs_energy_of_reaction_ev": -0.723}